Enthalpies of isomers (calculated, gas phase, 298.15 K)

**C19H26O (±1.3 kJ/mol)**

isomer: ΔH relative to the lowest isomer listed (kJ/mol)
CC(=O)c1ccccc1C[C@@H]1CCC[C@@H]2CCCC[C@H]21: 0.0
CC(=O)c1ccccc1C[C@@H]1CCC[C@H]2CCCC[C@@H]21: 5.9
CC(=O)c1ccccc1C[C@@H]1CCC[C@H]2CCCC[C@H]21: 8.9
CC(=O)c1ccccc1C[C@@H]1CCC[C@@H]2CCCC[C@@H]21: 38.2

**C19H34N4O (±4 kJ/mol)**

N[C@@H]1C[C@@H]2CCC[C@H](NC(=O)[C@H]3CC[C@@H]4CCCCC[C@H]43)[C@@]2(N)N1: 0.0
CN[C@@H]1NN[C@@H]2CC[C@H]3[C@@H](NC(=O)C4CCCCCC4)CCC[C@@]123: 142.3

**C14H26FN4OP (±4 kJ/mol)**

CC(=O)[C@@](C)(N)[C@@H]1CNC[C@@H](P(C)C)[C@@](F)(C#N)[C@H](N)C1: 0.0
CN([C@@H](NCc1conn1)P(C)C)C1(CF)CCCCC1: 169.0

**C10H15F4N3O3S (±1.3 kJ/mol)**

CS[C@@H]1[C@@H](C)[C@@H](C(=O)[C@H](N)/C=N/O)O[C@H](F)N1C(F)(F)F: 0.0
CS[C@@H]1[C@@H](C)[C@@H](C(=O)[C@H](N)/C=N\O)O[C@H](F)N1C(F)(F)F: 1.3
CS[C@@H]1[C@@H](C)[C@@H](C(=O)[C@@H](N)/C=N\O)O[C@H](F)N1C(F)(F)F: 3.3
CS[C@@H]1[C@@H](C)[C@@H](C(=O)[C@@H](N)/C=N/O)O[C@@H](F)N1C(F)(F)F: 15.6

**C4H10N2S (±1.4 kJ/mol)**

CC(C)NC(N)=S: 0.0
N[C@@H]1CS[C@@H](N)C1: 47.3
CN[C@@H]1CN[C@H]1S: 181.5
CSC1(NN)CC1: 230.9

**C3H6 (±0.7 kJ/mol)**

C=CC: 0.0
C1CC1: 35.0

**C9H15N (±0.8 kJ/mol)**

C#CC[C@@H]1C[N@@]1C(C)(C)C: 0.0
C#CC[C@@H]1C[N@]1C(C)(C)C: 24.2

**C8H17ClOSi (±2 kJ/mol)**

CC(=O)[C@@H](Cl)CC[Si](C)(C)C: 0.0
C[Si](C)(C)CC[C@@H](Cl)[C@@H]1CO1: 113.2
C[Si](C)(C)[C@@H](Cl)CC[C@@H]1CO1: 117.0